## Conformers of OB(O)N1CCC[C@H]2OC[C@@H](/N=C/C3CNC3)[C@@H]21, calculated (isolated molecules, atoms numbered as in the SMILES, hydrogens last, ±0.1 kcal/mol)

| conformer | shape | ΔE (kcal/mol) |
| --- | --- | --- |
| 1 | H19-O1-B2-O3 -164°; O1-B2-O3-H20 4°; O1-B2-N4-C5 -162°; C10-C11-N12-C13 -97°; N12-C13-C14-C15 -26°; B2 on N4 equatorial; O9 on C8 equatorial; C11 on C18 equatorial; hydrogen bond O1-H···N12 2.07 Å | 0.00 |
| 2 | H19-O1-B2-O3 177°; O1-B2-O3-H20 -2°; O1-B2-N4-C5 -4°; C10-C11-N12-C13 -118°; N12-C13-C14-C15 -108°; B2 on N4 equatorial; O9 on C8 equatorial; C11 on C18 equatorial | 0.27 |
| 3 | H19-O1-B2-O3 0°; O1-B2-O3-H20 -1°; O1-B2-N4-C5 0°; C10-C11-N12-C13 -118°; N12-C13-C14-C15 127°; B2 on N4 equatorial; O9 on C8 equatorial; C11 on C18 equatorial | 1.34 |